# Vibrations of CC(C)(C)[C@H]1CCCC[C@@H]1OCN1CCCCC1, C16H31NO, computed (gas phase, harmonic)

Harmonic vibrations (cm^-1): 20, 42, 50, 64, 73, 125, 144, 171, 204, 221, 228, 244, 252, 263, 279, 292, 300, 330, 354, 377, 390, 398, 412, 419, 456, 467, 492, 500, 530, 551, 593, 675, 779, 781, 794, 824, 849, 871, 876, 886, 916, 918, 933, 945, 950, 950, 959, 980, 996, 1018, 1033, 1038, 1045, 1048, 1063, 1066, 1072, 1100, 1105, 1135, 1144, 1161, 1165, 1178, 1183, 1206, 1222, 1232, 1248, 1253, 1265, 1283, 1295, 1300, 1301, 1320, 1332, 1351, 1353, 1355, 1360, 1367, 1373, 1384, 1388, 1389, 1390, 1396, 1402, 1402, 1405, 1421, 1430, 1442, 1482, 1483, 1484, 1488, 1489, 1491, 1494, 1497, 1501, 1507, 1510, 1512, 1514, 1519, 1521, 1524, 2959, 2962, 2980, 2990, 3004, 3021, 3027, 3027, 3032, 3033, 3035, 3035, 3036, 3038, 3045, 3048, 3067, 3071, 3073, 3078, 3085, 3086, 3090, 3093, 3097, 3098, 3100, 3104, 3111, 3116, 3119
Zero-point energy: 12.412 eV
Entropy at 298.15 K (vibrations below 60 cm^-1 counted as 60): 577.6 J/(mol K)
Rotational constants (GHz): 0.664, 0.235, 0.196